Reaction energies, computed (isolated molecules, 298.15 K, from a machine-learned potential, ±3 kJ/mol):

reaction	reaction enthalpy (kJ/mol)
C1CCC2NNCC2C1 + ClCl -> ClC1NNC2CCCCC12 + Cl	-132